Electron affinities of radicals, computed (gas phase, 298.15 K, machine-learned potential, ±0.03 eV)

radical: anion | electron affinity (eV)
[CH2]C(=O)ON1CCN(C(F)(F)F)CC1: [CH2-]C(=O)ON1CCN(C(F)(F)F)CC1 | 2.054